# Reaction thermochemistry (computed, isolated molecules, 298.15 K, ±2 kJ/mol)

reaction	heat of reaction (kJ/mol)	ΔG (kJ/mol)
OB(O)C1CCNC1 + ClCl → OB(O)C1CNC(Cl)C1 + Cl	-143	-142
OB(O)C1CCNC1 + ClCl → OB(O)C1(Cl)CCNC1 + Cl	-141	-141
C=C(C)CC(=O)OO + BrBr → CC(Br)(CBr)CC(=O)OO	-120	-68
C=C(C)CC(=O)OO + Br → CC(CBr)CC(=O)OO	-68	-21
ClC1CC(Cl)S1 + OO → O=S1C(Cl)CC1Cl + O	-211	-205
ClC1CC(Cl)S1 + O → OC1CC(Cl)S1 + Cl	8	11
COC(=O)CC(C)(C)F + ClCl → CC(C)(F)CC(=O)OCCl + Cl	-118	-115
COC(=O)CC(C)(C)F + C → CC(C)F + CCC(=O)OC	25	13
C=C(C)CC(C)O + Br → CC(O)CC(C)CBr	-58	-13
C=C(C)CC(C)O + O → CC(O)CC(C)CO	-26	23
O=COCc1cccs1 + C → COC=O + Cc1cccs1	15	3
O=COCc1cccs1 + O → O=CO + OCc1cccs1	16	9
CC(C)COO + C → CC(C)C + COO	23	18
CC(C)COO → CC(C)C=O + O	-245	-290
CSCCCCO + ClCl → OCCCCSCCl + Cl	-118	-116
CSCCCCO → CSCCCC=O + [H][H]	66	28